**Calculated geometry and vibrations (isolated molecules, Å, at the energy minimum)**

**COC(=O)[C@H]1C[C@@H](C)[C@@H](C(N)=O)C1, C9H15NO3**

28
COC(=O)[C@H]1C[C@@H](C)[C@@H](C(N)=O)C1
H 3.693 0.548 -2.549
N -1.663 1.173 -1.217
O -3.573 0.361 -0.334
C -1.939 0.283 2.350
C -0.369 -1.394 -0.705
H 0.155 1.083 0.829
C -2.373 0.248 -0.525
H 3.650 1.785 -1.282
O 3.021 -0.105 -0.696
H 4.877 0.489 -1.212
C 0.874 -0.799 0.006
C 0.308 0.055 1.162
H -0.868 -1.532 1.974
C -1.047 -0.576 1.472
H 1.504 -1.589 0.408
H -2.353 -1.713 0.156
H -0.313 -2.481 -0.672
H -2.188 1.925 -1.627
H -0.408 -1.109 -1.755
C 3.861 0.741 -1.494
H -0.695 1.055 -1.477
C 1.712 0.053 -0.904
H -1.479 0.436 3.326
H 0.975 0.075 2.023
C -1.609 -0.923 0.074
O 1.265 0.832 -1.718
H -2.106 1.259 1.895
H -2.913 -0.180 2.494

Frequencies (harmonic, cm-1): 27, 74, 98, 101, 149, 164, 182, 208, 234, 266, 282, 322, 336, 370, 423, 439, 475, 539, 585, 660, 678, 724, 769, 776, 803, 858, 888, 927, 945, 960, 991, 1038, 1055, 1077, 1081, 1116, 1147, 1164, 1185, 1188, 1212, 1225, 1250, 1265, 1294, 1320, 1330, 1339, 1359, 1384, 1407, 1411, 1425, 1482, 1497, 1497, 1499, 1504, 1507, 1508, 1663, 1744, 1765, 3016, 3039, 3049, 3069, 3071, 3095, 3101, 3111, 3114, 3123, 3127, 3154, 3185, 3514, 3688
Zero-point energy: 151.0 kcal/mol
Entropy at 298.15 K (vibrations below 60 cm^-1 counted as 60): 473.9 J/(mol K)
Rotational constants (GHz): 1.554, 0.491, 0.433

**COC(=O)[C@@H]1C[C@H](C)[C@@H](C(N)=O)C1, C9H15NO3**

28
COC(=O)[C@@H]1C[C@H](C)[C@@H](C(N)=O)C1
H -2.820 -2.819 -2.508
C 0.874 0.363 1.267
H -0.896 -0.863 1.250
H 0.507 0.496 3.395
C 0.969 0.051 -1.097
C -2.731 -3.044 -1.449
H 1.948 0.185 1.367
O -1.408 -2.752 -0.986
H -0.699 1.311 2.398
C 0.684 1.126 -0.047
C 0.366 1.095 2.495
H 2.049 -0.080 -1.163
C -1.039 -1.468 -1.125
H -0.358 1.449 -0.129
N 1.038 3.506 -0.402
H -3.462 -2.455 -0.900
C 0.162 -0.965 0.995
H 1.632 4.300 -0.563
O 2.829 2.185 -0.031
H 0.933 -2.104 -0.714
H 0.062 3.574 -0.614
H 0.584 0.306 -2.082
C 1.625 2.304 -0.163
C 0.321 -1.223 -0.533
H 0.560 -1.784 1.591
H -2.878 -4.102 -1.268
H 0.895 2.037 2.636
O -1.750 -0.628 -1.620

Frequencies (harmonic, cm-1): 21, 31, 36, 78, 129, 148, 163, 196, 234, 238, 240, 259, 284, 355, 381, 420, 427, 524, 588, 636, 667, 675, 757, 773, 823, 851, 921, 925, 943, 976, 982, 1020, 1057, 1088, 1091, 1114, 1139, 1166, 1185, 1189, 1211, 1226, 1242, 1276, 1283, 1301, 1318, 1341, 1352, 1393, 1400, 1418, 1445, 1480, 1490, 1496, 1500, 1503, 1509, 1509, 1627, 1761, 1785, 3027, 3031, 3034, 3051, 3065, 3069, 3097, 3102, 3111, 3114, 3129, 3147, 3179, 3605, 3748
Zero-point energy: 150.3 kcal/mol
Entropy at 298.15 K (vibrations below 60 cm^-1 counted as 60): 492.9 J/(mol K)
Rotational constants (GHz): 1.600, 0.423, 0.389

**COC(=O)[C@H]1C[C@H](C)C[C@@H](Cc2onnc2S(=O)(=O)NC(C)C)N1, C14H24N4O5S**

48
COC(=O)[C@H]1C[C@H](C)C[C@@H](Cc2onnc2S(=O)(=O)NC(C)C)N1
H 1.179 0.432 4.912
O 4.623 0.668 0.207
C -3.773 -1.061 -2.987
H -0.142 1.548 3.160
C -4.903 -1.942 -2.485
H -3.689 1.035 -2.675
O 4.562 1.962 2.039
H -5.855 -1.422 -2.588
H 5.737 2.965 0.654
C 5.825 2.501 1.632
H 2.728 -0.694 0.041
H 3.082 -0.319 2.463
H -0.610 -2.128 0.081
N 0.426 0.429 -3.198
H -0.415 0.742 0.951
C -1.063 0.044 -1.687
C 2.772 0.440 1.724
H -4.754 -2.189 -1.436
C 0.314 -1.633 -0.212
N 2.076 -0.154 0.597
H 2.363 1.887 3.266
H 6.573 1.714 1.586
H 1.014 -2.385 -0.579
N -0.741 0.719 -2.841
H -0.178 -0.573 4.402
O -2.721 1.528 -0.381
C 0.016 -0.706 -1.332
C 0.917 -0.928 1.010
H -3.115 -0.052 -4.783
S -2.637 0.222 -0.937
H -2.828 -1.606 -2.896
C -3.959 -0.646 -4.435
H 1.189 -1.729 1.715
C 1.853 1.440 2.414
H -4.873 -0.061 -4.545
C 4.069 1.031 1.214
H 1.452 -0.961 3.875
H -4.046 -1.527 -5.068
O -2.807 -0.947 -0.138
H -4.944 -2.865 -3.063
N -3.683 0.162 -2.164
C 0.767 -0.138 4.079
O 0.960 -0.492 -2.248
H 1.623 2.234 1.702
C 0.555 0.761 2.864
H -0.949 -0.553 2.018
C -0.074 0.010 1.687
H 6.084 3.235 2.385

Frequencies (harmonic, cm-1): 16, 26, 30, 34, 39, 58, 65, 97, 104, 128, 138, 148, 157, 168, 171, 186, 212, 215, 241, 244, 270, 291, 304, 309, 331, 346, 354, 363, 392, 412, 420, 430, 452, 477, 481, 510, 530, 563, 588, 604, 645, 669, 680, 686, 708, 768, 786, 792, 841, 852, 864, 908, 916, 937, 940, 947, 963, 970, 988, 1001, 1008, 1034, 1042, 1048, 1094, 1109, 1138, 1147, 1155, 1165, 1181, 1184, 1186, 1197, 1208, 1212, 1220, 1221, 1256, 1269, 1287, 1295, 1322, 1335, 1343, 1360, 1366, 1378, 1383, 1388, 1390, 1400, 1408, 1409, 1417, 1426, 1429, 1432, 1452, 1474, 1478, 1480, 1488, 1495, 1496, 1498, 1500, 1508, 1508, 1508, 1512, 1521, 1622, 1791, 2916, 2939, 3023, 3035, 3037, 3037, 3043, 3044, 3054, 3061, 3067, 3094, 3108, 3110, 3111, 3114, 3121, 3127, 3132, 3142, 3151, 3182, 3519, 3569
Zero-point energy: 249.7 kcal/mol
Entropy at 298.15 K (vibrations below 60 cm^-1 counted as 60): 699.5 J/(mol K)
Rotational constants (GHz): 0.461, 0.114, 0.102

**COC(=O)[C@H]1C[C@@H](C)C[C@H](Cc2onnc2S(=O)(=O)NC(C)C)N1, C14H24N4O5S**

48
COC(=O)[C@H]1C[C@@H](C)C[C@H](Cc2onnc2S(=O)(=O)NC(C)C)N1
H 1.617 -0.799 0.389
C -2.523 0.196 2.599
C -3.261 0.182 1.268
H 3.639 0.135 -2.712
H 2.237 -1.787 -2.424
H 1.678 3.617 1.156
O -3.784 -2.634 0.622
H 2.942 0.997 0.139
H -3.069 0.811 3.315
H 1.394 0.465 -3.393
O 0.655 -3.254 2.045
H -1.606 -0.205 -0.026
O 0.904 2.995 -0.667
N -0.372 -3.329 3.051
H 3.848 1.946 -1.035
H -4.039 1.575 -0.192
H 1.914 1.972 -2.650
H 3.362 -1.750 -1.068
H -0.406 1.186 -2.066
S -2.545 -2.156 0.119
C -1.269 -2.722 1.183
C 2.910 0.195 -1.900
H -1.525 0.617 2.473
H -4.064 2.170 1.477
C 0.469 0.832 -1.514
N -2.539 -0.548 0.213
H -2.437 -0.805 3.016
H -0.270 -1.042 -1.811
H -4.217 -0.326 1.381
O 0.276 1.445 0.826
C 0.913 -2.713 -0.288
C 0.058 -2.877 0.915
C -3.494 1.593 0.750
C 0.953 3.938 0.412
C 0.546 1.757 -0.307
C 1.327 -1.262 -0.558
C 1.684 0.927 -2.447
N 0.169 -0.519 -1.061
N -1.457 -3.012 2.515
O -2.075 -2.504 -1.187
H 0.376 -3.102 -1.153
C 2.513 -1.233 -1.520
H 4.491 0.413 -0.442
H 1.809 -3.314 -0.140
H 1.251 4.877 -0.037
C 3.580 0.931 -0.742
H -2.539 2.098 0.595
H -0.024 4.026 0.880

Frequencies (harmonic, cm-1): 24, 38, 45, 50, 60, 73, 78, 96, 108, 131, 143, 158, 169, 180, 192, 226, 230, 243, 248, 251, 269, 283, 313, 322, 326, 354, 359, 373, 391, 404, 421, 428, 455, 491, 502, 513, 568, 570, 615, 634, 638, 655, 688, 714, 729, 769, 786, 808, 819, 845, 870, 885, 922, 926, 942, 946, 962, 963, 995, 998, 1019, 1031, 1036, 1047, 1080, 1112, 1128, 1149, 1154, 1165, 1167, 1177, 1185, 1191, 1201, 1206, 1216, 1232, 1242, 1269, 1275, 1285, 1309, 1341, 1354, 1367, 1370, 1374, 1382, 1388, 1393, 1397, 1403, 1408, 1415, 1425, 1426, 1439, 1469, 1477, 1479, 1479, 1491, 1495, 1497, 1499, 1506, 1509, 1516, 1516, 1522, 1527, 1615, 1787, 3009, 3031, 3034, 3036, 3038, 3040, 3046, 3048, 3063, 3066, 3068, 3090, 3105, 3110, 3110, 3114, 3119, 3121, 3132, 3139, 3149, 3184, 3368, 3502
Zero-point energy: 250.3 kcal/mol
Entropy at 298.15 K (vibrations below 60 cm^-1 counted as 60): 686.0 J/(mol K)
Rotational constants (GHz): 0.313, 0.187, 0.151

**COC(=O)[C@H]1C[C@H](C)CCO1, C8H14O3**

25
COC(=O)[C@H]1C[C@H](C)CCO1
H 1.661 -0.477 -0.894
C 0.264 0.282 0.555
H 1.471 1.247 -2.691
H 0.286 -1.537 -0.555
H -0.113 1.754 -3.281
H -0.100 -0.649 -2.737
C -1.655 0.216 -1.548
H -2.869 0.957 0.082
O -1.120 0.290 0.817
C -1.826 0.945 -0.227
C 0.990 -1.831 3.486
O 2.174 -0.087 1.939
H -2.194 0.751 -2.333
O 0.286 -1.207 2.406
H 0.636 1.309 0.468
H 1.840 -2.393 3.109
H 0.270 -2.490 3.958
H 0.394 2.165 -1.649
C 0.427 1.385 -2.409
C 1.015 -0.333 1.714
H -2.105 -0.773 -1.451
H -1.482 1.983 -0.304
H 1.343 -1.080 4.188
C -0.176 0.072 -1.920
C 0.584 -0.499 -0.721

Frequencies (harmonic, cm-1): 22, 90, 112, 157, 166, 207, 210, 234, 304, 327, 358, 388, 420, 505, 525, 619, 717, 770, 802, 849, 898, 902, 940, 992, 1000, 1012, 1040, 1082, 1104, 1127, 1152, 1180, 1185, 1217, 1225, 1278, 1286, 1308, 1334, 1358, 1374, 1381, 1390, 1397, 1419, 1424, 1476, 1481, 1485, 1497, 1506, 1508, 1510, 1518, 1788, 2996, 3015, 3032, 3037, 3038, 3048, 3066, 3085, 3096, 3112, 3113, 3116, 3147, 3181
Zero-point energy: 136.7 kcal/mol
Entropy at 298.15 K (vibrations below 60 cm^-1 counted as 60): 433.1 J/(mol K)
Rotational constants (GHz): 2.262, 0.671, 0.587

**COC(=O)[C@H]1C[C@H](C)CO[C@@H]1Cc1nccc(C#N)n1, C14H17N3O3**

37
COC(=O)[C@H]1C[C@H](C)CO[C@@H]1Cc1nccc(C#N)n1
H 2.697 -4.222 2.299
H 2.353 -5.506 0.154
H 2.143 0.193 -0.132
N 1.488 -2.397 -0.807
H 1.320 5.459 -0.500
C 1.399 -0.343 0.460
O 1.172 2.006 -1.740
C 2.350 -3.732 1.399
O 0.605 3.591 -0.256
C 0.022 -0.015 -0.083
C -1.784 1.683 -0.412
H 1.480 -0.034 1.501
C 1.516 -4.353 -2.139
H -0.024 -0.296 -1.141
C 2.166 -4.446 0.225
H 0.996 4.597 -2.030
C 1.683 -1.813 0.379
C 1.729 -3.706 -0.865
N 1.355 -4.911 -3.140
C 0.572 2.343 -0.750
N 2.113 -2.424 1.489
H 2.424 4.177 -1.072
H -0.250 1.748 1.111
C -2.750 0.724 0.284
H -2.060 0.961 2.328
C -0.338 1.460 0.062
H -3.732 0.437 2.190
C -2.974 1.083 1.748
H -1.817 1.512 -1.491
H -3.709 0.770 -0.240
H -3.309 2.115 1.848
H -2.821 -1.403 0.700
O -0.899 -0.804 0.655
H -2.215 -0.993 -0.918
C -2.215 -0.694 0.138
H -2.075 2.719 -0.233
C 1.391 4.512 -1.022

Frequencies (harmonic, cm-1): 17, 24, 30, 52, 76, 96, 111, 137, 152, 156, 163, 185, 205, 227, 251, 260, 332, 341, 360, 372, 382, 400, 440, 472, 476, 488, 544, 575, 623, 678, 682, 733, 748, 772, 790, 827, 851, 868, 895, 933, 948, 970, 987, 1000, 1004, 1012, 1014, 1044, 1057, 1099, 1109, 1115, 1153, 1160, 1174, 1185, 1194, 1204, 1222, 1237, 1239, 1264, 1284, 1302, 1311, 1331, 1356, 1360, 1372, 1385, 1401, 1409, 1416, 1425, 1428, 1467, 1479, 1482, 1494, 1496, 1498, 1508, 1511, 1516, 1604, 1612, 1787, 2291, 2993, 3024, 3026, 3038, 3042, 3063, 3066, 3071, 3089, 3099, 3112, 3122, 3125, 3148, 3181, 3184, 3229
Zero-point energy: 189.1 kcal/mol
Entropy at 298.15 K (vibrations below 60 cm^-1 counted as 60): 590.6 J/(mol K)
Rotational constants (GHz): 0.505, 0.193, 0.173